**Computed geometry (isolated molecules, Å, at the energy minimum)**

CC(C)[C@@]1(C)CNc2[nH]c(B(O)O)nc2[C@@H]1CCc1c[nH]cn1, C15H24BN5O2

Rotational constants (GHz): 0.262, 0.239, 0.150

47
CC(C)[C@@]1(C)CNc2[nH]c(B(O)O)nc2[C@@H]1CCc1c[nH]cn1
H -0.54 3.74 -0.69
H 0.36 3.19 -2.10
C 0.93 2.23 -0.24
H 0.03 -1.94 5.29
C 0.29 -0.21 -0.55
H 2.95 -0.62 -0.33
H 0.49 -1.23 -2.44
C 2.67 0.38 0.03
H 0.45 2.05 0.72
H 3.50 1.05 -0.17
N -2.31 -1.75 -2.96
C -0.10 2.86 -1.17
H 1.39 -1.98 -1.13
H 2.64 3.41 -0.91
N 0.77 -0.57 3.03
H -4.05 -0.94 -3.87
H -0.49 -3.37 -1.77
O -0.92 -1.86 5.27
H 0.99 1.04 -2.87
C 1.23 -0.24 1.78
O -2.78 -1.54 3.88
H 1.64 4.19 0.30
N -3.98 -0.99 -1.74
C 1.43 0.84 -0.75
N 2.44 0.36 1.49
H 3.22 -0.03 1.98
C 2.06 3.23 -0.00
H 2.73 2.90 0.79
H -4.87 -0.59 -1.50
H -0.92 2.18 -1.42
H -0.65 0.25 -0.86
C -2.01 -1.91 -1.62
H -3.13 -1.37 0.22
C -3.50 -1.20 -2.99
H 1.24 -0.33 3.89
C -0.70 -2.48 -1.19
C 1.85 0.93 -2.22
N -0.90 -0.94 1.61
H -3.21 -1.91 4.66
C -3.03 -1.45 -0.85
C 0.45 -1.49 -1.39
H -0.77 -2.77 -0.14
C -0.55 -0.98 2.89
H 2.51 1.79 -2.38
B -1.43 -1.48 4.06
H 2.39 0.04 -2.53
C 0.20 -0.49 0.91

CC(C)[C@@]1(C)CNc2[nH]c(B(O)O)nc2[C@H]1CCc1c[nH]cn1, C15H24BN5O2

Rotational constants (GHz): 0.421, 0.198, 0.172

47
CC(C)[C@@]1(C)CNc2[nH]c(B(O)O)nc2[C@H]1CCc1c[nH]cn1
H 1.40 -2.06 -4.30
C -0.26 -1.85 -2.98
H -1.90 -2.96 -0.56
C 0.97 0.15 4.22
B -0.78 1.87 -4.02
C -0.30 -2.09 -1.64
H 1.99 -0.12 3.94
C -0.40 0.68 -0.60
H 2.81 0.40 -0.39
C -1.47 -1.97 -0.71
H -2.24 -1.35 -1.18
C 0.21 0.55 1.78
C -0.05 -0.17 3.13
H 2.73 -2.85 -2.29
H -2.24 -0.11 2.96
C -1.08 -1.40 0.66
H 0.92 2.41 2.65
N 0.93 -2.53 -1.20
H -1.80 0.61 0.96
H -2.61 1.64 -3.55
H 1.62 -0.95 1.13
H -1.62 -0.51 4.56
C 0.92 0.90 -0.88
O -2.10 1.90 -4.32
N 1.03 -2.14 -3.37
H -0.82 2.39 2.32
H 0.96 1.21 4.48
N -1.17 1.03 -1.68
O 0.16 2.20 -4.97
H -0.99 -1.48 -3.67
H -0.25 2.47 -5.79
H -1.85 -1.67 1.39
N 1.98 0.82 0.01
H 1.78 1.69 -2.66
C -0.32 1.44 -2.62
C 1.60 0.14 1.26
H 0.33 2.58 1.00
H 0.02 -1.24 2.93
N 0.97 1.38 -2.15
C 1.70 -2.55 -2.27
C 0.16 2.07 1.95
C -1.45 0.11 3.68
H -1.55 1.15 3.99
H 0.72 -0.41 5.12
H 2.36 0.41 2.00
H -0.17 -1.93 0.96
C -0.85 0.13 0.71

CS[C@@H](C#N)Cc1ccc(C#N)cc1, C11H10N2S

Rotational constants (GHz): 1.166, 0.366, 0.346

24
CS[C@@H](C#N)Cc1ccc(C#N)cc1
H 1.45 0.64 1.63
N -3.08 -2.20 3.41
C -1.13 -2.01 0.51
H -0.07 -2.03 -1.35
C -1.21 -1.45 1.78
H 2.81 -0.04 -0.44
C 0.81 -0.64 0.03
C -1.30 1.57 -1.38
C 0.73 -0.10 1.31
S -0.05 1.14 -2.60
C 1.50 2.28 -0.70
H -2.23 1.63 -1.93
C -0.27 -0.49 2.19
C -0.13 -1.60 -0.36
N 1.48 3.14 0.08
H -0.33 -0.07 3.18
C 1.85 -0.17 -0.94
C 1.50 1.16 -1.64
C -2.24 -1.86 2.68
H 2.26 1.37 -2.39
H -1.08 2.55 -0.94
H -1.86 -2.75 0.20
H -1.39 0.82 -0.60
H 1.98 -0.91 -1.73

CC(=O)/N=C\CF, C4H6FNO

Rotational constants (GHz): 6.007, 1.425, 1.330

13
CC(=O)/N=C\CF
H -2.40 -0.21 0.62
C -0.54 0.70 1.15
H -0.61 1.36 2.01
C -1.78 0.63 0.31
C 0.63 -0.82 -0.12
C 1.86 -0.63 -0.96
H 1.98 0.42 -1.23
O -0.18 -1.70 -0.30
N 0.55 0.08 0.96
H 2.74 -0.90 -0.36
H -1.56 0.53 -0.75
H 1.81 -1.26 -1.84
F -2.50 1.80 0.51

CNCSc1cc(C#N)ncn1, C7H8N4S

Rotational constants (GHz): 2.064, 0.417, 0.378

20
CNCSc1cc(C#N)ncn1
C 0.59 -2.16 0.71
H 0.07 -2.80 1.42
H -2.30 -0.25 -0.83
C 0.51 -0.35 -0.66
H -2.01 2.55 2.21
C 3.83 -1.97 -0.76
C -2.02 0.78 -0.63
N 4.93 -2.18 -1.05
H -2.54 3.11 0.62
N -2.16 1.07 0.75
N -0.12 -1.14 0.22
C 2.46 -1.66 -0.43
N 1.85 -2.48 0.44
C -1.85 2.43 1.14
C 1.84 -0.58 -1.02
S -0.33 1.00 -1.37
H 2.36 0.05 -1.73
H -0.83 2.73 0.90
H -1.64 0.39 1.29
H -2.63 1.45 -1.23

c1cnc2c3c(ccc2c1)CCCCC3, C14H15N

Rotational constants (GHz): 1.267, 0.457, 0.353

30
c1cnc2c3c(ccc2c1)CCCCC3
H 0.59 2.69 -0.93
H -2.69 -1.70 3.24
H -0.96 -3.36 3.97
H 1.54 0.53 -3.76
C -1.36 -0.76 1.82
N 0.88 -1.69 1.69
C -2.29 0.20 1.36
C -1.69 -1.71 2.81
C 0.01 1.46 -2.60
H 1.29 -3.27 2.91
C 0.53 -2.56 2.61
H -0.74 0.68 -2.79
C 1.76 -0.25 -1.78
H -0.13 2.22 -3.37
H -3.29 0.22 1.77
C -0.28 2.10 -1.23
H 1.09 -1.10 -1.94
C 1.41 0.88 -2.74
H 2.13 1.69 -2.59
H 2.17 1.13 -0.18
C -0.61 1.10 -0.15
C 0.32 0.17 0.28
C -0.05 -0.78 1.28
H -1.12 2.79 -1.32
H 2.76 -0.60 -2.01
H 2.30 -0.56 0.28
C -0.75 -2.61 3.21
H -2.62 1.84 0.04
C -1.91 1.10 0.40
C 1.71 0.14 -0.29